# Conformers (calculated, gas phase, atoms numbered as in the SMILES, hydrogens last, from a machine-learned potential, ±0.1 kcal/mol)

## COc1ccc(CC(=O)/N=C/CF)cc1

conformer,shape,relative energy (kcal/mol)
1,C1-O2-C3-C4 0°; C5-C6-C7-C8 107°; C6-C7-C8-O9 107°; C7-C8-N10-C11 97°; N10-C11-C12-F13 143°,0.00
2,C1-O2-C3-C4 -179°; C5-C6-C7-C8 102°; C6-C7-C8-O9 114°; C7-C8-N10-C11 112°; N10-C11-C12-F13 148°,0.23
3,C1-O2-C3-C4 1°; C5-C6-C7-C8 -62°; C6-C7-C8-O9 19°; C7-C8-N10-C11 133°; N10-C11-C12-F13 144°,1.45

## N[C@@H](Br)C(=O)NCOC(F)(F)F

conformer,shape,relative energy (kcal/mol)
1,H13-N1-C2-Br3 54°; N1-C2-C4-O5 -21°; C2-C4-N6-C7 179°; C4-N6-C7-O8 96°; N6-C7-O8-C9 -175°,0.00
2,H13-N1-C2-Br3 -51°; N1-C2-C4-O5 -160°; C2-C4-N6-C7 -177°; C4-N6-C7-O8 91°; N6-C7-O8-C9 178°,1.98
3,H13-N1-C2-Br3 -51°; N1-C2-C4-O5 -160°; C2-C4-N6-C7 -177°; C4-N6-C7-O8 90°; N6-C7-O8-C9 -176°,1.99
4,H13-N1-C2-Br3 -117°; N1-C2-C4-O5 3°; C2-C4-N6-C7 -177°; C4-N6-C7-O8 97°; N6-C7-O8-C9 180°,2.59
5,H13-N1-C2-Br3 171°; N1-C2-C4-O5 152°; C2-C4-N6-C7 -170°; C4-N6-C7-O8 88°; N6-C7-O8-C9 -178°,3.95

18
N[C@@H](Br)C(=O)NCOC(F)(F)F conformer 1, 0.00 kcal/mol
N -0.9084 3.0836 -1.0069
C 0.2015 2.2588 -0.9161
Br 1.8608 3.1141 -0.0769
C -0.0967 1.0806 -0.0037
O -0.9899 1.1302 0.8113
N 0.7167 0.0009 -0.1730
C 0.5626 -1.1625 0.6147
O -0.2429 -2.1006 -0.1334
C -0.5675 -3.2136 0.5369
F 0.5137 -3.9044 0.9281
F -1.2747 -2.9601 1.6416
F -1.2876 -3.9839 -0.2545
H -0.7414 3.9602 -1.4722
H -1.3773 3.1929 -0.1186
H 0.5914 1.9707 -1.8857
H 1.4646 0.0516 -0.8405
H 1.5288 -1.6174 0.8150
H 0.0461 -0.9012 1.5338

18
N[C@@H](Br)C(=O)NCOC(F)(F)F conformer 2, 1.98 kcal/mol
N 0.9847 -2.6245 -0.2429
C 0.7646 -2.1504 1.0829
Br 2.3678 -2.1857 2.2224
C 0.1783 -0.7329 1.1118
O 0.2361 -0.0107 2.0770
N -0.4918 -0.4165 -0.0373
C -1.0522 0.8668 -0.2175
O -0.0612 1.6943 -0.8724
C -0.4666 2.9398 -1.1464
F -0.8367 3.6132 -0.0532
F -1.5191 2.9604 -1.9787
F 0.5271 3.5876 -1.7226
H 1.7795 -2.1618 -0.6658
H 1.1674 -3.6173 -0.2475
H 0.0642 -2.8051 1.5943
H -0.4255 -1.0635 -0.8049
H -1.9320 0.8132 -0.8531
H -1.2847 1.2930 0.7540

18
N[C@@H](Br)C(=O)NCOC(F)(F)F conformer 3, 1.99 kcal/mol
N 1.0865 2.5609 -0.4639
C 1.9652 1.5659 0.0538
Br 2.7901 2.0393 1.7759
C 1.2856 0.1984 0.2012
O 1.6991 -0.6732 0.9261
N 0.2197 0.0445 -0.6415
C -0.5705 -1.1247 -0.5965
O -1.6424 -0.8973 0.3492
C -2.4311 -1.9565 0.5669
F -3.3672 -1.6116 1.4299
F -1.7641 -3.0032 1.0600
F -3.0304 -2.3828 -0.5552
H 0.4068 2.8417 0.2314
H 1.5974 3.3846 -0.7467
H 2.8109 1.4401 -0.6166
H -0.0874 0.8542 -1.1536
H -1.0072 -1.3264 -1.5707
H 0.0390 -1.9540 -0.2498

18
N[C@@H](Br)C(=O)NCOC(F)(F)F conformer 4, 2.59 kcal/mol
N -1.8786 2.8547 -0.6487
C -0.8247 2.3276 0.0727
Br -0.9472 2.7474 2.0690
C -0.7884 0.8048 -0.0380
O -1.5789 0.2182 -0.7460
N 0.1981 0.1870 0.6645
C 0.3778 -1.2135 0.6002
O 1.4203 -1.4791 -0.3658
C 1.7053 -2.7762 -0.5352
F 0.6517 -3.4833 -0.9553
F 2.6651 -2.8803 -1.4333
F 2.1245 -3.3572 0.5984
H -2.4492 2.1555 -1.0982
H -1.6945 3.6795 -1.1867
H 0.1434 2.7640 -0.1499
H 0.7293 0.7298 1.3225
H 0.6910 -1.6018 1.5656
H -0.5450 -1.6772 0.2640

## COC(CCF)(CC(C)=O)OC

conformer,shape,relative energy (kcal/mol)
1,C1-O2-C3-C4 55°; O2-C3-C4-C5 173°; C3-C4-C5-F6 169°; O2-C3-C7-C8 -65°; C3-C7-C8-C9 97°,0.00
2,C1-O2-C3-C4 60°; O2-C3-C4-C5 56°; C3-C4-C5-F6 75°; O2-C3-C7-C8 -176°; C3-C7-C8-C9 156°,0.44
3,C1-O2-C3-C4 176°; O2-C3-C4-C5 -179°; C3-C4-C5-F6 168°; O2-C3-C7-C8 -67°; C3-C7-C8-C9 77°,0.48
4,C1-O2-C3-C4 58°; O2-C3-C4-C5 -170°; C3-C4-C5-F6 -67°; O2-C3-C7-C8 -53°; C3-C7-C8-C9 107°,0.97
5,C1-O2-C3-C4 59°; O2-C3-C4-C5 177°; C3-C4-C5-F6 -74°; O2-C3-C7-C8 31°; C3-C7-C8-C9 -90°,1.42

## O=Cc1c[nH]c2cc(-c3ccccc3)ccc12

conformer,shape,relative energy (kcal/mol)
1,O1-C2-C3-C4 180°; C7-C8-C9-C10 39°,0.00
2,O1-C2-C3-C4 0°; C7-C8-C9-C10 39°,1.49

## C[C@@H](CC#N)S(C)(=O)=O

conformer,shape,relative energy (kcal/mol)
1,C1-C2-C3-C4 53°; C1-C2-S6-C7 -52°,0.00
2,C1-C2-C3-C4 -63°; C1-C2-S6-C7 61°,0.06
3,C1-C2-C3-C4 -166°; C1-C2-S6-C7 169°,0.46
4,C1-C2-C3-C4 -64°; C1-C2-S6-C7 166°,0.91
5,C1-C2-C3-C4 -62°; C1-C2-S6-C7 -56°,1.05

18
C[C@@H](CC#N)S(C)(=O)=O conformer 1, 0.00 kcal/mol
C 1.4191 -0.6066 -0.7218
C 0.8225 0.0840 0.4937
C 0.5891 1.5868 0.3136
C -0.1977 1.9043 -0.8776
N -0.8232 2.1136 -1.8270
S -0.6340 -0.7680 1.1149
C -1.7253 -0.9754 -0.2567
O -1.2638 0.1100 2.0597
O -0.1915 -2.0697 1.5219
H 2.4005 -0.1850 -0.9356
H 0.7958 -0.4633 -1.6035
H 1.5355 -1.6715 -0.5342
H 1.4861 -0.0398 1.3532
H 0.0834 1.9917 1.1885
H 1.5565 2.0803 0.2180
H -2.6019 -1.4623 0.1653
H -1.9916 -0.0098 -0.6764
H -1.2594 -1.6194 -0.9960

18
C[C@@H](CC#N)S(C)(=O)=O conformer 2, 0.06 kcal/mol
C 0.5963 1.2860 -0.5378
C -0.3819 0.2692 0.0252
C -1.5299 -0.0450 -0.9441
C -2.3210 1.1562 -1.1973
N -2.9197 2.1288 -1.3750
S 0.4060 -1.3064 0.3637
C 1.6357 -0.9358 1.5746
O 1.0666 -1.7338 -0.8361
O -0.5780 -2.1494 0.9792
H 1.3581 1.5557 0.1905
H 1.0843 0.8879 -1.4258
H 0.0595 2.1939 -0.8086
H -0.7963 0.5960 0.9803
H -2.1757 -0.8182 -0.5305
H -1.1259 -0.4112 -1.8882
H 2.4067 -0.3092 1.1385
H 1.1652 -0.4639 2.4327
H 2.0500 -1.9007 1.8587

18
C[C@@H](CC#N)S(C)(=O)=O conformer 3, 0.46 kcal/mol
C -1.2850 -0.9103 1.4262
C -0.6711 -0.1054 0.2859
C -0.2766 1.2900 0.7788
C 0.0141 2.2384 -0.2950
N 0.2329 2.9682 -1.1642
S 0.7503 -1.0436 -0.3029
C 1.2551 -0.2827 -1.8126
O 1.7991 -0.8745 0.6634
O 0.2705 -2.3560 -0.6241
H -2.1850 -0.4072 1.7754
H -1.5437 -1.9119 1.0962
H -0.5836 -0.9867 2.2561
H -1.3615 -0.0441 -0.5563
H 0.5911 1.2112 1.4341
H -1.1022 1.6955 1.3639
H 1.6495 0.7101 -1.6256
H 2.0323 -0.9383 -2.1997
H 0.4142 -0.2527 -2.4996

18
C[C@@H](CC#N)S(C)(=O)=O conformer 4, 0.91 kcal/mol
C 0.3956 1.5648 1.0661
C -0.1337 0.2869 0.4291
C -1.0696 0.5703 -0.7503
C -2.2719 1.2658 -0.2934
N -3.2122 1.8080 0.1040
S 1.2718 -0.6736 -0.1368
C 0.6096 -2.2770 -0.4746
O 1.7167 -0.1026 -1.3761
O 2.1769 -0.8071 0.9654
H -0.4437 2.1738 1.3968
H 1.0275 1.3347 1.9186
H 0.9779 2.1356 0.3434
H -0.6368 -0.3313 1.1746
H -1.3804 -0.3469 -1.2489
H -0.5509 1.1845 -1.4852
H -0.1377 -2.2222 -1.2604
H 1.4578 -2.8674 -0.8136
H 0.2032 -2.6962 0.4412

## CC(=O)N[C@@H](F)[Si](C)(C)c1nnoc1C(C)=O

conformer,shape,relative energy (kcal/mol)
1,C1-C2-N4-C5 -174°; C2-N4-C5-F6 90°; N4-C5-Si7-C8 164°; C5-Si7-C10-N11 -115°; O13-C14-C15-C16 -6°; hydrogen bond N4-H···O17 1.98 Å,0.00
2,C1-C2-N4-C5 -172°; C2-N4-C5-F6 94°; N4-C5-Si7-C8 72°; C5-Si7-C10-N11 7°; O13-C14-C15-C16 -5°; hydrogen bond N4-H···N11 2.20 Å,0.16
3,C1-C2-N4-C5 -178°; C2-N4-C5-F6 90°; N4-C5-Si7-C8 170°; C5-Si7-C10-N11 108°; O13-C14-C15-C16 7°; hydrogen bond N4-H···O17 2.09 Å,0.24
4,C1-C2-N4-C5 6°; C2-N4-C5-F6 77°; N4-C5-Si7-C8 168°; C5-Si7-C10-N11 107°; O13-C14-C15-C16 3°; hydrogen bond N4-H···O17 2.11 Å,1.51